**Fish of single atoms of B, B14, calculated**

Start (Å):
B (2.84, 0.64, 0.02); B (1.62, 1.26, -0.02); B (0.15, 2.05, -0.07); B (-0.89, 1.24, 0.08); B (-2.01, 0.37, -0.10); B (-3.12, -0.62, 0.02); B (-3.98, -1.35, 0.00); B (-3.88, 0.14, 0.02); B (-4.06, 1.33, -0.00); B (-3.03, 0.64, 0.07); B (-0.96, -1.21, -0.01); B (0.34, -1.92, -0.02); B (1.53, -1.39, 0.01); B (2.75, -0.70, 0.02)

Relaxed: B14
Energy released: 4944 kJ/mol, ±2%

* * *

**Heart of single atoms of S, S20**

Start (Å):
S -0.00 2.37 -0.05
S 1.08 4.48 0.00
S 2.96 5.47 0.05
S 5.22 5.30 -0.02
S 6.90 3.87 -0.04
S 7.44 1.67 0.00
S 6.80 -0.36 -0.10
S 5.37 -2.23 -0.01
S 3.64 -3.76 0.01
S 1.89 -5.24 -0.08
S 0.39 -6.94 -0.03
S -1.99 -5.29 0.05
S -3.67 -3.70 0.01
S -5.39 -2.20 -0.02
S -6.69 -0.29 0.11
S -7.47 1.73 -0.10
S -6.82 3.86 0.05
S -5.19 5.34 -0.07
S -2.92 5.54 0.00
S -1.07 4.25 0.06

Relaxed: S5, 3 S4 and S3
Energy released: 402 kcal/mol, ±2%

Relaxed positions (Å):
S -1.09 -1.85 0.92
S 0.72 -1.18 1.67
S 1.41 2.69 1.71
S 1.19 1.95 -0.21
S 2.91 2.63 -1.01
S 4.30 2.24 0.60
S 3.06 1.48 2.01
S 3.94 -2.19 0.69
S 3.65 -0.99 -0.75
S 2.03 -1.81 -1.85
S 1.57 -3.43 -0.97
S -2.85 -2.50 -2.34
S -1.51 -1.22 -2.79
S -2.00 0.55 -1.77
S -3.62 0.18 -0.82
S -4.26 3.71 0.30
S -4.38 5.53 0.81
S -1.42 4.83 1.26
S -2.19 3.21 0.60
S -0.96 0.03 1.78

Heated to 2200 K, 1.5 ps at each temperature: S4, 2 S3 and 5 S2

* * *

**House of single atoms of Cl, Cl16**

Start (Å):
Cl (-4.65, 0.04, 0.04); Cl (-2.46, -0.03, 0.07); Cl (-0.38, -0.02, -0.01); Cl (1.84, 0.00, 0.02); Cl (3.94, -0.05, 0.02); Cl (4.60, 1.56, -0.05); Cl (4.59, 3.72, 0.06); Cl (4.58, 5.88, 0.09); Cl (3.37, 7.45, 0.02); Cl (1.82, 8.86, 0.05); Cl (0.23, 10.53, -0.05); Cl (-1.29, 9.34, -0.08); Cl (-2.78, 7.91, -0.04); Cl (-4.33, 6.23, 0.02); Cl (-4.50, 4.33, -0.01); Cl (-4.64, 2.11, -0.09)

Relaxed: 8 Cl2 (chlorine)
Energy released: 1181 kJ/mol, ±2%

Relaxed positions (Å):
Cl (-6.25, -0.39, -0.07); Cl (-2.95, -1.21, -0.17); Cl (-0.98, -0.91, -0.11); Cl (2.01, 0.29, 0.55); Cl (3.61, -0.29, -0.47); Cl (4.69, 2.82, -0.38); Cl (5.33, 4.71, -0.24); Cl (6.33, 7.80, 0.03); Cl (4.51, 8.40, 0.56); Cl (1.54, 9.62, 1.21); Cl (1.43, 10.20, -0.69); Cl (-1.40, 8.55, -0.88); Cl (-3.05, 7.45, -0.65); Cl (-5.41, 5.23, 0.04); Cl (-3.97, 4.21, 0.95); Cl (-5.47, 1.38, 0.38)

* * *

**Pair of linked rings of single atoms of S and Zn, Zn9S15**

Start (Å):
S (4.34, 0.04, -0.10); S (3.48, 1.99, 0.01); S (2.00, 3.47, 0.11); Zn (0.08, 4.03, 0.00); S (-2.09, 3.63, 0.03); S (-3.60, 1.95, 0.08); S (-3.98, -0.11, -0.01); S (-3.48, -2.03, 0.03); S (-2.07, -3.66, 0.03); S (0.09, -4.00, 0.03); Zn (1.96, -3.53, -0.05); S (3.51, -1.96, -0.06); S (8.45, 0.09, 0.05); Zn (7.80, -0.08, 1.95); S (6.27, 0.08, 3.37); S (4.30, -0.11, 4.16); S (2.17, 0.02, 3.80); Zn (0.69, 0.01, 2.02); S (0.21, -0.09, 0.08); Zn (0.70, 0.01, -2.02); Zn (2.20, -0.00, -3.65); Zn (4.28, 0.07, -4.20); Zn (6.33, -0.07, -3.46); Zn (7.78, 0.11, -1.92)

Relaxed: Zn9S15
Energy released: 20.5 eV, ±2%

Heated to 2200 K, 1.5 ps at each temperature: Zn8S15 and Zn

* * *

**Spiral of single atoms of Ca and F, Ca14F14**

Start (Å):
Ca (-2.48, -0.06, -0.05); F (-1.93, -2.44, 0.05); Ca (0.22, -3.77, -0.03); F (2.69, -3.20, 0.05); Ca (4.51, -1.34, -0.01); F (4.90, 1.01, 0.02); Ca (4.05, 3.40, 0.07); F (2.36, 5.14, -0.03); Ca (0.05, 6.03, -0.08); F (-2.42, 5.85, -0.12); Ca (-4.55, 4.66, -0.02); F (-6.28, 2.83, -0.07); Ca (-7.13, 0.57, 0.04); F (-7.20, -1.90, -0.06); Ca (-6.46, -4.46, -0.10); F (-4.88, -6.47, 0.05); Ca (-2.87, -7.55, -0.02); F (-0.31, -8.42, 0.04); Ca (2.18, -8.31, 0.08); F (4.62, -7.68, 0.00); Ca (6.54, -6.20, -0.05); F (8.32, -4.39, 0.01); Ca (9.32, -2.11, -0.04); F (9.66, 0.47, -0.09); Ca (9.57, 2.92, -0.02); F (8.67, 5.28, -0.13); Ca (7.07, 7.31, -0.06); F (5.50, 9.03, 0.02)

Relaxed: Ca14F14
Energy released: 483 kcal/mol, ±2%

* * *

**Stick-man of single atoms of C, H, N and O, C3H8N4O3**

Start (Å):
O (1.18, -0.07, 0.08); O (-0.58, 1.05, 0.05); H (-1.12, 0.09, -0.06); H (-0.63, -1.06, 0.07); H (0.64, -1.17, -0.01); H (0.00, -2.44, 0.07); H (0.02, -3.82, 0.02); N (-0.04, -4.93, 0.03); C (-2.80, -1.77, 0.02); N (-1.67, -2.12, 0.00); C (2.07, -0.76, 0.09); O (2.89, -0.04, 0.00); C (-1.99, -8.09, -0.03); H (-1.40, -7.26, -0.11); H (-0.84, -6.17, -0.04); H (0.89, -6.35, 0.03); N (1.42, -7.08, -0.11); N (2.04, -8.14, -0.03)

Relaxed: CH5NO, CH2O2, CHN and N2
Energy released: 3214 kJ/mol, ±2%